Tautomeric equilibria, computed (isolated molecules, 298.15 K, machine-learned potential, ±0.03 eV)

tautomer A	tautomer B	ΔH (A to B) (eV)	ΔG (A to B) (eV)
CC(C)(C)CN=C(O)OCc1ccccc1	CC(C)(C)CNC(=O)OCc1ccccc1	-0.820	-0.822